**Binding of pairs of molecules (calculated, gas phase, best geometry found, against the relaxed molecules far apart, machine-learned potential, ±0.1 kcal/mol)**

{"pair": "F with S=C=S", "energy_gained_on_contact_kcal_per_mol": 2.0}
{"pair": "COC=O with COC", "energy_gained_on_contact_kcal_per_mol": 3.6}
{"pair": "Cl[C@@H]1C=CC1 with CSC", "energy_gained_on_contact_kcal_per_mol": 3.9}
{"pair": "CO with CF", "energy_gained_on_contact_kcal_per_mol": 4.1}
{"pair": "C[C@@H](Br)CF with ClC(Cl)Cl", "energy_gained_on_contact_kcal_per_mol": 4.6}
{"pair": "COCN=C=O with c1ccccc1", "energy_gained_on_contact_kcal_per_mol": 4.8}
{"pair": "C/N=C/C=O with O=c1cccc[nH]1", "energy_gained_on_contact_kcal_per_mol": 10.5}
{"pair": "C[O-] with CC#N", "energy_gained_on_contact_kcal_per_mol": 21.7}